**Reaction enthalpies from bond strengths (calculated, gas phase, 298.15 K, bond dissociation enthalpies in kJ/mol, ±2 kJ/mol)**

CC(=O)C=C(C)CCO + ammonia, N → methylamine, CN + CC(=O)C=CCCO; broken C-C in CC(=O)C=C(C)CCO 414.8, N-H in ammonia, N 448.6; formed C-N in methylamine, CN 352.4, C-H in CC(=O)C=CCCO 445.7; ΔH 863.4 - 798.1 = 65.3 kJ/mol

CC(=O)CC=C(C)C(=O)O + hydrogen, [H][H] → CC=C(C)C(=O)O + acetaldehyde, CC=O; broken C-C in CC(=O)CC=C(C)C(=O)O 275.1, H-H in hydrogen, [H][H] 435.4; formed C-H in CC=C(C)C(=O)O 354.6, C-H in acetaldehyde, CC=O 372.9; ΔH 710.5 - 727.5 = -17.0 kJ/mol

CC(=O)CC=C(C)C(C)=O + methane, C → acetone, CC(C)=O + CC=CCC(C)=O; broken C-C in CC(=O)CC=C(C)C(C)=O 393.4, C-H in methane, C 438.0; formed C-C in acetone, CC(C)=O 352.2, C-H in CC=CCC(C)=O 453.0; ΔH 831.4 - 805.2 = 26.2 kJ/mol